Effects of one substituent (computed, isolated molecules, 298.15 K, machine-learned potential, ±0.5 kcal/mol):

Bond dissociation enthalpy:

| substituent | molecule | product | bond dissociation enthalpy (kcal/mol) |
| --- | --- | --- | --- |
| tert-butyl | C#CCC(=O)c1cccc(C(C)(C)C)c1 | C#CCC(=O)c1[c]c(C(C)(C)C)ccc1 + [H] | 110.5 |
| dimethylamino | C#CCC(=O)c1cccc(N(C)C)c1 | C#CCC(=O)c1[c]c(N(C)C)ccc1 + [H] | 110.6 |
| acetyl | C#CCC(=O)c1cccc(C(C)=O)c1 | C#CCC(=O)c1[c]c(C(C)=O)ccc1 + [H] | 111.1 |
| cyclopropyl | C#CCC(=O)c1cccc(C2CC2)c1 | C#CCC(=O)c1[c]c(C2CC2)ccc1 + [H] | 111.2 |
| benzyl | C#CCC(=O)c1cccc(Cc2ccccc2)c1 | C#CCC(=O)c1[c]c(Cc2ccccc2)ccc1 + [H] | 111.5 |
| ethyl | C#CCC(=O)c1cccc(CC)c1 | C#CCC(=O)c1[c]c(CC)ccc1 + [H] | 111.7 |
| methyl | C#CCC(=O)c1cccc(C)c1 | C#CCC(=O)c1[c]c(C)ccc1 + [H] | 111.9 |
| methoxy | C#CCC(=O)c1cccc(OC)c1 | C#CCC(=O)c1[c]c(OC)ccc1 + [H] | 112.3 |
| hydroxymethyl | C#CCC(=O)c1cccc(CO)c1 | C#CCC(=O)c1[c]c(CO)ccc1 + [H] | 112.5 |
| acetoxy | C#CCC(=O)c1cccc(OC(C)=O)c1 | C#CCC(=O)c1[c]c(OC(C)=O)ccc1 + [H] | 112.6 |
| formyl | C#CCC(=O)c1cccc(C=O)c1 | C#CCC(=O)c1[c]c(C=O)ccc1 + [H] | 112.8 |
| amino | C#CCC(=O)c1cccc(N)c1 | C#CCC(=O)c1[c]c(N)ccc1 + [H] | 112.9 |
| methoxycarbonyl | C#CCC(=O)c1cccc(C(=O)OC)c1 | C#CCC(=O)c1[c]c(C(=O)OC)ccc1 + [H] | 113.1 |
| hydroxy | C#CCC(=O)c1cccc(O)c1 | C#CCC(=O)c1[c]c(O)ccc1 + [H] | 113.2 |
| carboxy | C#CCC(=O)c1cccc(C(=O)O)c1 | C#CCC(=O)c1[c]c(C(=O)O)ccc1 + [H] | 113.3 |
| ethynyl | C#CCC(=O)c1cccc(C#C)c1 | C#CCC(=O)c1[c]c(C#C)ccc1 + [H] | 113.4 |
| trifluoromethyl | C#CCC(=O)c1cccc(C(F)(F)F)c1 | C#CCC(=O)c1[c]c(C(F)(F)F)ccc1 + [H] | 113.4 |
| chloro | C#CCC(=O)c1cccc(Cl)c1 | C#CCC(=O)c1[c]c(Cl)ccc1 + [H] | 113.8 |
| cyano | C#CCC(=O)c1cccc(C#N)c1 | C#CCC(=O)c1[c]c(C#N)ccc1 + [H] | 113.8 |
| nitro | C#CCC(=O)c1cccc([N+](=O)[O-])c1 | C#CCC(=O)c1[c]c([N+](=O)[O-])ccc1 + [H] | 114.9 |

| substituent | molecule | product | bond dissociation enthalpy (kcal/mol) |
| --- | --- | --- | --- |
| nitro | O=[N+]([O-])CCC(Cl)[N+](=O)[O-] | O=[N+]([O-])CC[C](Cl)[N+](=O)[O-] + [H] | 92.9 |
| chloromethyl | O=[N+]([O-])C(Cl)CCCCl | O=[N+]([O-])[C](Cl)CCCCl + [H] | 93.2 |
| cyano | N#CCCC(Cl)[N+](=O)[O-] | N#CCC[C](Cl)[N+](=O)[O-] + [H] | 93.2 |
| 4-(trifluoromethyl)phenyl | O=[N+]([O-])C(Cl)CCc1ccc(C(F)(F)F)cc1 | O=[N+]([O-])[C](Cl)CCc1ccc(C(F)(F)F)cc1 + [H] | 93.2 |
| H | CCC(Cl)[N+](=O)[O-] | CC[C](Cl)[N+](=O)[O-] + [H] | 93.4 |
| phenoxy | O=[N+]([O-])C(Cl)CCOc1ccccc1 | O=[N+]([O-])[C](Cl)CCOc1ccccc1 + [H] | 93.5 |
| trifluoromethoxy | O=[N+]([O-])C(Cl)CCOC(F)(F)F | O=[N+]([O-])[C](Cl)CCOC(F)(F)F + [H] | 93.5 |

Deprotonation enthalpy:

| substituent | molecule | product | deprotonation enthalpy (kcal/mol) |
| --- | --- | --- | --- |
| nitro | CC(=O)CC(=O)C[N+](=O)[O-] | CC(=O)CC(=O)[CH-][N+](=O)[O-] | 325.6 |
| methoxycarbonyl | COC(=O)CC(=O)CC(C)=O | COC(=O)[CH-]C(=O)CC(C)=O | 334.8 |
| carbamoyl | CC(=O)CC(=O)CC(N)=O | CC(=O)CC(=O)[CH-]C(N)=O | 337.9 |
| trifluoromethyl | CC(=O)CC(=O)CC(F)(F)F | CC(=O)CC(=O)[CH-]C(F)(F)F | 341.1 |
| diazomethyl | CC(=O)CC(=O)CC=[N+]=[N-] | CC(=O)CC(=O)[CH-]C=[N+]=[N-] | 341.6 |
| ethynyl | C#CCC(=O)CC(C)=O | C#C[CH-]C(=O)CC(C)=O | 342.5 |
| vinyl | C=CCC(=O)CC(C)=O | C=C[CH-]C(=O)CC(C)=O | 343.5 |
| acetamido | CC(=O)CC(=O)CNC(C)=O | CC(=O)CC(=O)[CH-]NC(C)=O | 343.7 |
| mercapto | CC(=O)CC(=O)CS | CC(=O)CC(=O)[CH-]S | 346.5 |
| bromo | CC(=O)CC(=O)CBr | CC(=O)CC(=O)[CH-]Br | 346.7 |
| hydroxy | CC(=O)CC(=O)CO | CC(=O)CC(=O)[CH-]O | 351.2 |
| benzyl | CC(=O)CC(=O)CCc1ccccc1 | CC(=O)CC(=O)[CH-]Cc1ccccc1 | 351.4 |
| acetoxy | CC(=O)CC(=O)COC(C)=O | CC(=O)CC(=O)[CH-]OC(C)=O | 351.9 |
| fluoro | CC(=O)CC(=O)CF | CC(=O)CC(=O)[CH-]F | 354.5 |
| aminomethyl | CC(=O)CC(=O)CCN | CC(=O)CC(=O)[CH-]CN | 354.7 |
| amino | CC(=O)CC(=O)CN | CC(=O)CC(=O)[CH-]N | 354.8 |
| cyclopropyl | CC(=O)CC(=O)CC1CC1 | CC(=O)CC(=O)[CH-]C1CC1 | 355.0 |
| isopropyl | CC(=O)CC(=O)CC(C)C | CC(=O)CC(=O)[CH-]C(C)C | 355.7 |
| dimethylamino | CC(=O)CC(=O)CN(C)C | CC(=O)CC(=O)[CH-]N(C)C | 356.3 |
| H | CC(=O)CC(C)=O (acetylacetone) | [CH2-]C(=O)CC(C)=O | 358.3 |